## Conformers, computed (isolated molecules, atoms numbered as in the SMILES, hydrogens last, from a machine-learned potential, ±0.4 kJ/mol)

### C#CC[C@H]1C=C1[S@](C)=O

conformer: shape, energy above the lowest (kJ/mol)
- 1: C2-C3-C4-C5 -149°; C5-C6-S7-C8 129°, 0.0
- 2: C2-C3-C4-C5 85°; C5-C6-S7-C8 -131°, 7.4
- 3: C2-C3-C4-C5 -153°; C5-C6-S7-C8 -157°, 8.8
- 4: C2-C3-C4-C5 -148°; C5-C6-S7-C8 -22°, 12.8

17
C#CC[C@H]1C=C1[S@](C)=O conformer 1, 0.0 kJ/mol
C -2.28 1.26 1.47
C -1.11 0.96 1.56
C 0.31 0.62 1.61
C 1.03 1.01 0.34
C 2.20 0.22 -0.17
C 1.09 0.06 -0.83
S 0.28 -0.59 -2.23
C -1.01 -1.42 -1.28
O 1.13 -1.63 -2.83
H -3.30 1.52 1.42
H 0.77 1.11 2.47
H 0.42 -0.46 1.77
H 0.99 2.08 0.13
H 3.25 -0.00 -0.07
H -0.55 -2.17 -0.65
H -1.55 -0.68 -0.69
H -1.67 -1.88 -2.01

17
C#CC[C@H]1C=C1[S@](C)=O conformer 2, 7.4 kJ/mol
C 3.78 -1.30 0.18
C 2.64 -1.13 -0.18
C 1.25 -0.90 -0.58
C 0.53 -0.00 0.41
C 0.63 1.49 0.30
C -0.51 0.98 -0.07
S -2.06 1.16 -0.87
C -3.01 0.44 0.49
O -2.09 0.17 -1.96
H 4.78 -1.46 0.49
H 1.23 -0.43 -1.57
H 0.74 -1.85 -0.67
H 0.42 -0.44 1.40
H 1.26 2.35 0.44
H -2.91 1.07 1.37
H -2.63 -0.56 0.67
H -4.04 0.40 0.15

17
C#CC[C@H]1C=C1[S@](C)=O conformer 3, 8.8 kJ/mol
C -1.10 2.50 1.00
C -0.29 1.65 1.30
C 0.69 0.62 1.60
C 1.28 0.03 0.33
C 1.82 -1.37 0.30
C 0.68 -1.19 -0.30
S -0.77 -1.92 -1.00
C -1.13 -0.51 -2.04
O -1.79 -1.93 0.07
H -1.81 3.25 0.76
H 1.48 1.04 2.22
H 0.22 -0.18 2.18
H 1.73 0.78 -0.32
H 2.61 -2.03 0.61
H -1.26 0.37 -1.41
H -0.31 -0.37 -2.75
H -2.05 -0.74 -2.57

17
C#CC[C@H]1C=C1[S@](C)=O conformer 4, 12.8 kJ/mol
C 1.36 -0.31 3.36
C 0.52 0.26 2.70
C -0.49 0.91 1.88
C -0.99 0.00 0.77
C -1.43 0.58 -0.55
C -0.30 -0.05 -0.56
S 1.18 -0.56 -1.36
C 0.52 -0.35 -3.02
O 1.36 -2.01 -1.14
H 2.10 -0.81 3.93
H -1.33 1.22 2.51
H -0.07 1.82 1.44
H -1.47 -0.91 1.12
H -2.17 1.17 -1.07
H -0.33 -1.02 -3.15
H 0.23 0.69 -3.16
H 1.32 -0.62 -3.71

### C#CC[C@H]1C=C1[S@@](C)=O

- 1: C2-C3-C4-C5 -144°; C5-C6-S7-C8 -135°, 0.0
- 2: C2-C3-C4-C5 87°; C5-C6-S7-C8 -127°, 2.8
- 3: C2-C3-C4-C5 -150°; C5-C6-S7-C8 134°, 3.5
- 4: C2-C3-C4-C5 87°; C5-C6-S7-C8 29°, 5.5

17
C#CC[C@H]1C=C1[S@@](C)=O conformer 1, 0.0 kJ/mol
C 2.30 1.48 1.40
C 1.92 0.34 1.27
C 1.42 -1.02 1.06
C 0.58 -1.11 -0.21
C -0.62 -2.01 -0.29
C -0.87 -0.74 -0.18
S -2.05 0.53 0.06
C -1.39 1.58 -1.24
O -3.37 0.05 -0.37
H 2.65 2.47 1.54
H 0.82 -1.33 1.91
H 2.27 -1.70 0.99
H 1.14 -0.89 -1.11
H -0.98 -3.01 -0.38
H -1.47 1.05 -2.19
H -0.35 1.82 -1.01
H -2.00 2.48 -1.25

17
C#CC[C@H]1C=C1[S@@](C)=O conformer 2, 2.8 kJ/mol
C 2.63 0.93 -2.98
C 1.59 0.68 -2.43
C 0.34 0.36 -1.73
C 0.59 0.01 -0.28
C 0.66 1.08 0.78
C -0.41 0.34 0.79
S -2.02 0.10 1.44
C -1.71 -1.60 1.97
O -2.16 0.92 2.66
H 3.54 1.16 -3.47
H -0.16 -0.47 -2.24
H -0.33 1.22 -1.78
H 1.20 -0.89 -0.14
H 1.22 1.90 1.18
H -2.64 -1.95 2.41
H -1.44 -2.20 1.10
H -0.91 -1.59 2.71

17
C#CC[C@H]1C=C1[S@@](C)=O conformer 3, 3.5 kJ/mol
C 0.66 -2.70 -0.77
C -0.27 -1.99 -0.44
C -1.36 -1.10 -0.07
C -1.23 0.27 -0.72
C -1.75 1.51 -0.04
C -0.46 1.37 -0.06
S 1.13 2.09 0.20
C 1.78 0.69 1.12
O 1.82 2.10 -1.11
H 1.46 -3.32 -1.07
H -1.37 -0.97 1.02
H -2.31 -1.55 -0.35
H -1.23 0.24 -1.81
H -2.62 2.07 0.22
H 1.21 0.57 2.04
H 2.82 0.92 1.34
H 1.71 -0.20 0.50

17
C#CC[C@H]1C=C1[S@@](C)=O conformer 4, 5.5 kJ/mol
C -2.88 2.29 1.74
C -2.12 1.37 1.56
C -1.20 0.26 1.31
C -1.08 -0.03 -0.18
C -0.08 0.70 -1.03
C 0.22 -0.53 -0.74
S 1.21 -1.96 -0.91
C 2.72 -1.07 -1.30
O 1.38 -2.56 0.43
H -3.56 3.09 1.90
H -0.21 0.50 1.71
H -1.55 -0.63 1.83
H -2.01 -0.34 -0.64
H 0.14 1.61 -1.56
H 2.98 -0.44 -0.44
H 2.56 -0.47 -2.19
H 3.49 -1.81 -1.47

### C#CC[C@H]1C=C1[N+](=O)[O-]

- 1: C2-C3-C4-C5 84°; C5-C6-N7-O8 175°, 0.0
- 2: C2-C3-C4-C5 -156°; C5-C6-N7-O8 -174°, 3.8

14
C#CC[C@H]1C=C1[N+](=O)[O-] conformer 1, 0.0 kJ/mol
C -2.03 2.66 -0.04
C -1.32 1.77 -0.44
C -0.44 0.68 -0.87
C 0.48 0.23 0.25
C -0.01 -0.79 1.28
C 0.85 -1.19 0.41
N 1.62 -2.29 -0.09
O 2.27 -2.08 -1.11
O 1.57 -3.33 0.53
H -2.66 3.45 0.29
H -1.04 -0.16 -1.21
H 0.16 1.01 -1.72
H 1.17 0.99 0.59
H -0.65 -0.96 2.13

14
C#CC[C@H]1C=C1[N+](=O)[O-] conformer 2, 3.8 kJ/mol
C -0.84 2.93 -0.15
C -1.07 1.75 -0.11
C -1.33 0.31 -0.02
C -0.24 -0.42 0.73
C 0.01 -1.91 0.48
C 0.88 -1.08 0.02
N 2.12 -0.93 -0.67
O 2.57 0.21 -0.77
O 2.64 -1.94 -1.11
H -0.62 3.97 -0.20
H -1.43 -0.10 -1.03
H -2.29 0.15 0.48
H -0.06 -0.04 1.73
H -0.34 -2.91 0.63

### C1=C(C2CCC2)C1

- 1: C1-C2-C3-C4 -108°, 0.0
- 2: C1-C2-C3-C4 132°, 1.3
- 3: C1-C2-C3-C4 -104°, 2.2

17
C1=C(C2CCC2)C1 conformer 1, 0.0 kJ/mol
C 1.10 0.53 -2.05
C 0.77 -0.14 -1.00
C -0.21 -0.51 0.03
C 0.01 0.01 1.47
C -1.52 0.18 1.59
C -1.59 0.18 0.05
C 2.20 -0.31 -1.45
H 0.85 1.21 -2.85
H -0.33 -1.60 0.05
H 0.52 0.97 1.46
H 0.52 -0.65 2.18
H -1.98 -0.72 2.00
H -1.89 1.05 2.12
H -1.51 1.19 -0.35
H -2.42 -0.33 -0.43
H 2.49 -1.23 -1.94
H 2.99 0.17 -0.88

17
C1=C(C2CCC2)C1 conformer 2, 1.3 kJ/mol
C -0.31 0.77 2.36
C -0.27 0.46 1.11
C -0.79 0.49 -0.27
C 0.33 0.80 -1.31
C 0.51 -0.72 -1.51
C -0.88 -0.93 -0.89
C 0.83 -0.12 1.96
H -0.78 1.29 3.18
H -1.68 1.11 -0.32
H -0.09 1.28 -2.19
H 1.18 1.37 -0.95
H 1.30 -1.11 -0.87
H 0.67 -1.07 -2.53
H -1.02 -1.76 -0.20
H -1.66 -0.96 -1.65
H 1.84 0.30 1.88
H 0.81 -1.17 2.22

17
C1=C(C2CCC2)C1 conformer 3, 2.2 kJ/mol
C 2.18 0.02 0.14
C 1.04 -0.07 -0.48
C -0.35 0.36 -0.69
C -1.37 -0.67 -0.10
C -1.44 0.20 1.18
C -0.84 1.37 0.37
C 2.08 -1.08 -0.89
H 2.81 0.49 0.87
H -0.50 0.62 -1.73
H -2.30 -0.64 -0.66
H -1.03 -1.70 -0.01
H -2.41 0.34 1.63
H -0.74 -0.16 1.93
H -1.62 2.02 -0.03
H -0.08 1.99 0.85
H 2.59 -0.97 -1.84
H 1.99 -2.11 -0.56

### C1=C([C@H]2CO2)[C@H]1[C@H]1CO1

- 1: C1-C2-C3-C4 151°; C2-C6-C7-C8 -162°, 0.0
- 2: C1-C2-C3-C4 115°; C2-C6-C7-C8 -64°, 2.6
- 3: C1-C2-C3-C4 -66°; C2-C6-C7-C8 -171°, 5.6

17
C1=C([C@H]2CO2)[C@H]1[C@H]1CO1 conformer 1, 0.0 kJ/mol
C -1.85 0.73 -0.25
C -1.04 0.40 0.70
C -0.73 -0.09 2.03
C 0.54 -0.81 2.24
O 0.39 0.54 2.67
C -0.38 0.79 -0.59
C 0.24 -0.26 -1.44
C 1.21 0.06 -2.48
O 1.64 -0.50 -1.24
H -2.85 0.87 -0.62
H -1.56 -0.30 2.69
H 1.20 -0.95 1.40
H 0.59 -1.54 3.04
H 0.12 1.75 -0.64
H -0.35 -1.18 -1.55
H 1.49 1.09 -2.63
H 1.33 -0.60 -3.34

17
C1=C([C@H]2CO2)[C@H]1[C@H]1CO1 conformer 2, 2.6 kJ/mol
C 1.27 1.00 1.36
C 0.32 0.13 1.18
C -0.96 -0.46 1.56
C -2.10 -0.39 0.64
O -1.37 -1.61 0.81
C 1.45 0.06 0.20
C 1.24 0.49 -1.21
C 0.30 -0.23 -2.07
O -0.04 1.05 -1.52
H 1.67 1.84 1.89
H -1.16 -0.52 2.62
H -1.96 0.10 -0.31
H -3.10 -0.41 1.05
H 2.18 -0.74 0.30
H 2.07 1.01 -1.70
H -0.25 -1.07 -1.64
H 0.44 -0.24 -3.14

17
C1=C([C@H]2CO2)[C@H]1[C@H]1CO1 conformer 3, 5.6 kJ/mol
C -0.26 -1.50 0.29
C -0.19 -0.29 0.76
C -0.11 0.64 1.87
C -1.25 0.79 2.79
O -0.08 0.07 3.18
C -0.25 -0.40 -0.74
C 0.98 -0.15 -1.56
C 0.92 -0.06 -3.01
O 1.04 1.12 -2.21
H -0.31 -2.56 0.46
H 0.54 1.49 1.73
H -2.13 0.18 2.63
H -1.40 1.74 3.29
H -1.17 -0.13 -1.25
H 1.91 -0.46 -1.10
H -0.04 -0.17 -3.51
H 1.79 -0.31 -3.61

### C1=C([C@H]2CO2)[C@H]1[C@@H]1CO1

- 1: C1-C2-C3-C4 154°; C2-C6-C7-C8 8°, 0.0
- 2: C1-C2-C3-C4 149°; C2-C6-C7-C8 -126°, 1.8
- 3: C1-C2-C3-C4 -63°; C2-C6-C7-C8 -127°, 6.4
- 4: C1-C2-C3-C4 -66°; C2-C6-C7-C8 20°, 6.6

17
C1=C([C@H]2CO2)[C@H]1[C@@H]1CO1 conformer 1, 0.0 kJ/mol
C -1.32 0.04 1.49
C -0.12 0.32 1.11
C 1.33 0.33 1.30
C 2.21 0.34 0.13
O 1.99 1.53 0.90
C -1.20 0.73 0.15
C -1.42 -0.02 -1.12
C -0.74 -1.27 -1.41
O -0.33 -0.06 -2.06
H -2.00 -0.38 2.20
H 1.69 -0.09 2.23
H 3.20 -0.08 0.23
H 1.76 0.35 -0.85
H -1.45 1.78 0.09
H -2.38 0.16 -1.61
H -1.20 -2.00 -2.06
H -0.03 -1.67 -0.69

17
C1=C([C@H]2CO2)[C@H]1[C@@H]1CO1 conformer 2, 1.8 kJ/mol
C 1.83 0.94 0.11
C 1.22 -0.07 -0.43
C 1.21 -1.41 -1.00
C 0.02 -2.25 -0.86
O 0.31 -1.61 -2.10
C 0.34 1.09 -0.08
C -0.58 1.01 1.09
C -2.01 1.28 0.95
O -1.14 2.25 1.53
H 2.72 1.40 0.47
H 2.18 -1.89 -1.12
H 0.13 -3.33 -0.86
H -0.84 -1.85 -0.33
H -0.03 1.73 -0.88
H -0.25 0.36 1.89
H -2.71 0.82 1.64
H -2.40 1.54 -0.02

17
C1=C([C@H]2CO2)[C@H]1[C@@H]1CO1 conformer 3, 6.4 kJ/mol
C 0.56 0.09 -1.55
C -0.07 0.62 -0.55
C -0.91 1.67 0.00
C -0.45 3.06 0.03
O -1.42 2.63 -0.92
C 0.74 -0.61 -0.23
C 0.06 -1.91 0.03
C 0.32 -2.69 1.23
O 0.89 -3.08 -0.03
H 0.81 0.09 -2.59
H -1.62 1.36 0.76
H -0.81 3.73 0.80
H 0.53 3.28 -0.38
H 1.68 -0.51 0.30
H -0.91 -2.04 -0.47
H -0.43 -3.37 1.62
H 1.04 -2.31 1.95

17
C1=C([C@H]2CO2)[C@H]1[C@@H]1CO1 conformer 4, 6.6 kJ/mol
C -0.71 -1.29 -0.66
C -0.61 -0.06 -0.26
C -1.10 1.08 0.50
C -2.35 1.74 0.13
O -2.28 0.89 1.27
C 0.51 -0.54 -1.13
C 1.86 -0.78 -0.52
C 2.04 -0.98 0.91
O 2.38 0.27 0.31
H -1.23 -2.23 -0.67
H -0.33 1.67 0.98
H -2.48 2.80 0.35
H -2.92 1.35 -0.70
H 0.55 -0.20 -2.16
H 2.61 -1.21 -1.19
H 2.88 -1.56 1.27
H 1.18 -0.95 1.56